A distorted molecule: calculated positions (Å) and forces (eV/Å, ±0.009); atoms in the order of the SMILES, hydrogens last

# CC#CCC(=O)OCP(C)C

Energy above the relaxed shape: 7.794 eV

atom x y z Fx Fy Fz
C1 3.587 0.340 -0.337 0.043 0.011 -0.025
C2 2.349 0.797 -0.962 -11.149 4.027 -5.461
C3 1.014 1.281 -1.625 40.128 -14.478 18.469
C4 0.065 1.628 -2.055 -26.118 9.535 -12.037
C5 -1.081 1.615 -1.063 -1.746 0.150 0.348
O6 -1.840 2.530 -0.885 0.194 -0.018 0.036
O7 -1.145 0.439 -0.426 0.136 0.145 -0.167
C8 -2.158 0.328 0.591 -0.013 0.010 0.043
P9 -1.834 -1.119 1.680 0.014 0.002 0.004
C10 -0.072 -0.790 2.079 -0.018 -0.018 0.031
C11 -1.624 -2.418 0.401 -0.014 0.001 -0.016
H12 3.392 -0.028 0.669 -0.025 -0.018 0.070
H13 4.036 -0.466 -0.912 0.043 -0.065 -0.042
H14 4.307 1.154 -0.267 0.037 0.041 0.010
H15 -0.216 0.981 -2.889 -0.864 -0.008 -0.723
H16 0.152 2.643 -2.435 -0.692 0.666 -0.496
H17 -3.134 0.225 0.116 0.004 0.002 -0.013
H18 -2.174 1.241 1.186 0.012 -0.003 -0.010
H19 -0.005 0.071 2.743 0.003 0.000 -0.001
H20 0.515 -0.601 1.181 0.021 0.007 -0.022
H21 0.334 -1.653 2.606 -0.009 0.017 -0.009
H22 -0.896 -2.130 -0.356 0.000 -0.001 0.006
H23 -2.584 -2.617 -0.076 0.009 -0.001 0.000
H24 -1.295 -3.337 0.885 0.004 -0.005 0.004